Conformers (calculated, isolated molecules, atoms numbered as in the SMILES, hydrogens last, from a machine-learned potential, ±0.1 kcal/mol)

CCC(=O)CCC(=O)c1ccncc1:

| conformer | shape | energy above the lowest (kcal/mol) |
| --- | --- | --- |
| 1 | C1-C2-C3-O4 5°; C2-C3-C5-C6 -153°; C3-C5-C6-C7 66°; C5-C6-C7-O8 3°; C6-C7-C9-C10 180° | 0.00 |
| 2 | C1-C2-C3-O4 -92°; C2-C3-C5-C6 -162°; C3-C5-C6-C7 68°; C5-C6-C7-O8 9°; C6-C7-C9-C10 -3° | 0.89 |
| 3 | C1-C2-C3-O4 -9°; C2-C3-C5-C6 173°; C3-C5-C6-C7 -67°; C5-C6-C7-O8 -37°; C6-C7-C9-C10 -33° | 0.93 |
| 4 | C1-C2-C3-O4 0°; C2-C3-C5-C6 -179°; C3-C5-C6-C7 180°; C5-C6-C7-O8 1°; C6-C7-C9-C10 179° | 1.06 |

C=CC(=O)Cc1ccc(C(F)(F)F)cc1:

| conformer | shape | energy above the lowest (kcal/mol) |
| --- | --- | --- |
| 1 | C1-C2-C3-O4 -175°; C2-C3-C5-C6 -81°; C3-C5-C6-C7 -52°; C8-C9-C10-F11 -91° | 0.00 |
| 2 | C1-C2-C3-O4 1°; C2-C3-C5-C6 -68°; C3-C5-C6-C7 -65°; C8-C9-C10-F11 -157° | 0.19 |
| 3 | C1-C2-C3-O4 6°; C2-C3-C5-C6 -67°; C3-C5-C6-C7 -60°; C8-C9-C10-F11 150° | 0.20 |
| 4 | C1-C2-C3-O4 2°; C2-C3-C5-C6 -66°; C3-C5-C6-C7 -65°; C8-C9-C10-F11 18° | 0.21 |
| 5 | C1-C2-C3-O4 -180°; C2-C3-C5-C6 179°; C3-C5-C6-C7 -90°; C8-C9-C10-F11 -89° | 0.60 |

O=C[C@H](CCl)Cc1ccccc1:

| conformer | shape | energy above the lowest (kcal/mol) |
| --- | --- | --- |
| 1 | O1-C2-C3-C4 141°; C2-C3-C4-Cl5 -63°; C2-C3-C6-C7 -175°; C3-C6-C7-C8 77° | 0.00 |
| 2 | O1-C2-C3-C4 -2°; C2-C3-C4-Cl5 172°; C2-C3-C6-C7 69°; C3-C6-C7-C8 95° | 0.05 |
| 3 | O1-C2-C3-C4 7°; C2-C3-C4-Cl5 171°; C2-C3-C6-C7 -65°; C3-C6-C7-C8 -76° | 0.79 |
| 4 | O1-C2-C3-C4 -108°; C2-C3-C4-Cl5 -62°; C2-C3-C6-C7 -177°; C3-C6-C7-C8 -102° | 1.11 |
| 5 | O1-C2-C3-C4 42°; C2-C3-C4-Cl5 68°; C2-C3-C6-C7 -60°; C3-C6-C7-C8 -81° | 1.54 |

CO[C@H]1CCCC[C@@H]2CCCC[C@]21CCO:

| conformer | shape | energy above the lowest (kcal/mol) |
| --- | --- | --- |
| 1 | C1-O2-C3-C4 79°; C12-C13-C14-C15 63°; C13-C14-C15-O16 -179°; C14-C15-O16-H42 60°; C7 on C8 equatorial; C14 on C13 axial; C3 on C13 equatorial | 0.00 |
| 2 | C1-O2-C3-C4 76°; C12-C13-C14-C15 55°; C13-C14-C15-O16 176°; C14-C15-O16-H42 177°; C7 on C8 equatorial; C14 on C13 axial; C3 on C13 equatorial | 1.20 |
| 3 | C1-O2-C3-C4 -36°; C12-C13-C14-C15 57°; C13-C14-C15-O16 76°; C14-C15-O16-H42 -70°; C7 on C8 equatorial; C14 on C13 axial; C3 on C13 equatorial; hydrogen bond O16-H···O2 1.81 Å | 1.36 |
| 4 | C1-O2-C3-C4 79°; C12-C13-C14-C15 64°; C13-C14-C15-O16 -75°; C14-C15-O16-H42 174°; C7 on C8 equatorial; C14 on C13 axial; C3 on C13 equatorial | 1.53 |
| 5 | C1-O2-C3-C4 86°; C12-C13-C14-C15 54°; C13-C14-C15-O16 -84°; C14-C15-O16-H42 -179°; C7 on C8 equatorial; C14 on C13 axial; C3 on C13 equatorial | 2.20 |

O=C(CCl)OO[N+](=O)[O-]:

| conformer | shape | energy above the lowest (kcal/mol) |
| --- | --- | --- |
| 1 | O1-C2-C3-Cl4 -100°; O1-C2-O5-O6 6°; C2-O5-O6-N7 -82°; O5-O6-N7-O8 1° | 0.00 |
| 2 | O1-C2-C3-Cl4 -95°; O1-C2-O5-O6 -2°; C2-O5-O6-N7 82°; O5-O6-N7-O8 178° | 0.14 |
| 3 | O1-C2-C3-Cl4 -106°; O1-C2-O5-O6 -179°; C2-O5-O6-N7 -105°; O5-O6-N7-O8 2° | 2.71 |
| 4 | O1-C2-C3-Cl4 -2°; O1-C2-O5-O6 179°; C2-O5-O6-N7 96°; O5-O6-N7-O8 171° | 3.37 |

C=CO[C@H](C#CC)/C=C/CC(=O)O:

| conformer | shape | energy above the lowest (kcal/mol) |
| --- | --- | --- |
| 1 | C1-C2-O3-C4 3°; C2-O3-C4-C5 -73°; O3-C4-C8-C9 -120°; C8-C9-C10-C11 129°; C9-C10-C11-O12 13° | 0.00 |
| 2 | C1-C2-O3-C4 3°; C2-O3-C4-C5 -73°; O3-C4-C8-C9 -121°; C8-C9-C10-C11 -131°; C9-C10-C11-O12 -17° | 0.08 |
| 3 | C1-C2-O3-C4 3°; C2-O3-C4-C5 -73°; O3-C4-C8-C9 -121°; C8-C9-C10-C11 117°; C9-C10-C11-O12 -123° | 0.40 |
| 4 | C1-C2-O3-C4 4°; C2-O3-C4-C5 -73°; O3-C4-C8-C9 -1°; C8-C9-C10-C11 -128°; C9-C10-C11-O12 -10° | 0.63 |
| 5 | C1-C2-O3-C4 -3°; C2-O3-C4-C5 -162°; O3-C4-C8-C9 -130°; C8-C9-C10-C11 -127°; C9-C10-C11-O12 -7° | 0.69 |